## Computed reaction enthalpies from bond strengths (isolated molecules, 298.15 K, bond dissociation enthalpies in kcal/mol, machine-learned potential, ±0.5 kcal/mol)

O=[N+]([O-])c1ccc(Cl)o1 + N -> Nc1cc([N+](=O)[O-])oc1Cl + [H][H]
Broken: C-H in O=[N+]([O-])c1ccc(Cl)o1 121.8, N-H in N 107.2
Formed: C-N in Nc1cc([N+](=O)[O-])oc1Cl 110.8, H-H in [H][H] 104.1
ΔH = 229.0 - 214.9 = 14.1 kcal/mol